Proton affinities, calculated (gas phase, 298.15 K, machine-learned potential, ±0.5 kcal/mol):

**C#CCN=CCSC**

ion formed	atom	proton affinity (kcal/mol)
C#CC[NH+]=CCSC	N	221.2

**CC(=O)NC1Cc2cn[nH]c2C1**

ion formed	atom	proton affinity (kcal/mol)
CC(=O)NC1Cc2c[nH+][nH]c2C1	N	225.9
CC(=[OH+])NC1Cc2cn[nH]c2C1	O	214.6